**Bond dissociation enthalpy by substituent (computed, gas phase, 298.15 K, machine-learned potential, ±0.02 eV)**

substituent	molecule	product	bond dissociation enthalpy (eV)
mercapto	NCNC(=S)NS	NCNC(=S)[N]S + [H]	3.689
carboxy	NCNC(=S)NC(=O)O	NCNC(=S)[N]C(=O)O + [H]	4.208
isopropyl	CC(C)NC(=S)NCN	CC(C)[N]C(=S)NCN + [H]	4.221
H	NCNC(N)=S	[NH]C(=S)NCN + [H]	4.282
carboxymethyl	NCNC(=S)NCC(=O)O	NCNC(=S)[N]CC(=O)O + [H]	4.300
methoxycarbonyl	COC(=O)NC(=S)NCN	COC(=O)[N]C(=S)NCN + [H]	4.322
2-oxopropyl	CC(=O)CNC(=S)NCN	CC(=O)C[N]C(=S)NCN + [H]	4.347

substituent	molecule	product	bond dissociation enthalpy (eV)
methylsulfonyl	CC(CCC(N)=O)S(C)(=O)=O	[CH2]C(CCC(N)=O)S(C)(=O)=O + [H]	4.390
methyl	CC(C)CCC(N)=O	[CH2]C(C)CCC(N)=O + [H]	4.395
amino	CC(N)CCC(N)=O	[CH2]C(N)CCC(N)=O + [H]	4.405
vinyl	C=CC(C)CCC(N)=O	[CH2]C(C=C)CCC(N)=O + [H]	4.424
formyl	CC(C=O)CCC(N)=O	[CH2]C(C=O)CCC(N)=O + [H]	4.429
dimethoxyphosphoryl	COP(=O)(OC)C(C)CCC(N)=O	[CH2]C(CCC(N)=O)P(=O)(OC)OC + [H]	4.442
methylsulfonyloxy	CC(CCC(N)=O)OS(C)(=O)=O	[CH2]C(CCC(N)=O)OS(C)(=O)=O + [H]	4.482
fluoro	CC(F)CCC(N)=O	[CH2]C(F)CCC(N)=O + [H]	4.492

substituent	molecule	product	bond dissociation enthalpy (eV)
acetamido	CC(=O)NCS(=O)(=O)NCC(C)C	CC(=O)N[CH]S(=O)(=O)NCC(C)C + [H]	4.087
cyano	CC(C)CNS(=O)(=O)CC#N	CC(C)CNS(=O)(=O)[CH]C#N + [H]	4.162
carbamoyl	CC(C)CNS(=O)(=O)CC(N)=O	CC(C)CNS(=O)(=O)[CH]C(N)=O + [H]	4.272
methoxycarbonyl	COC(=O)CS(=O)(=O)NCC(C)C	COC(=O)[CH]S(=O)(=O)NCC(C)C + [H]	4.283
acetyl	CC(=O)CS(=O)(=O)NCC(C)C	CC(=O)[CH]S(=O)(=O)NCC(C)C + [H]	4.307
methyl	CCS(=O)(=O)NCC(C)C	C[CH]S(=O)(=O)NCC(C)C + [H]	4.337
nitro	CC(C)CNS(=O)(=O)C[N+](=O)[O-]	CC(C)CNS(=O)(=O)[CH][N+](=O)[O-] + [H]	4.387
methylsulfonyl	CC(C)CNS(=O)(=O)CS(C)(=O)=O	CC(C)CNS(=O)(=O)[CH]S(C)(=O)=O + [H]	4.432